Conformers (computed, gas phase, atoms numbered as in the SMILES, hydrogens last, from a machine-learned potential, ±0.1 kcal/mol)

COC[Si@](C)(CCl)[C@H]1C[C@@H]([C@H](C)CNN)CN[C@H]1C(N)=O:

conformer	shape	relative energy (kcal/mol)
1	C1-O2-C3-Si4 179°; O2-C3-Si4-C5 -42°; C3-Si4-C6-Cl7 -180°; C3-Si4-C8-C9 -32°; C9-C10-C11-C12 55°; Si4 on C8 equatorial; C11 on C10 equatorial; C19 on C18 axial	0.00
2	C1-O2-C3-Si4 174°; O2-C3-Si4-C5 63°; C3-Si4-C6-Cl7 -50°; C3-Si4-C8-C9 83°; C9-C10-C11-C12 53°; Si4 on C8 equatorial; C11 on C10 equatorial; C19 on C18 axial	1.57
3	C1-O2-C3-Si4 81°; O2-C3-Si4-C5 17°; C3-Si4-C6-Cl7 -179°; C3-Si4-C8-C9 -37°; C9-C10-C11-C12 52°; Si4 on C8 equatorial; C11 on C10 equatorial; C19 on C18 axial	1.99
4	C1-O2-C3-Si4 102°; O2-C3-Si4-C5 -41°; C3-Si4-C6-Cl7 65°; C3-Si4-C8-C9 -30°; C9-C10-C11-C12 -60°; Si4 on C8 equatorial; C11 on C10 equatorial; C19 on C18 axial	3.98
5	C1-O2-C3-Si4 89°; O2-C3-Si4-C5 -2°; C3-Si4-C6-Cl7 63°; C3-Si4-C8-C9 -38°; C9-C10-C11-C12 42°; Si4 on C8 equatorial; C11 on C10 equatorial; C19 on C18 axial	5.23

COC[Si@](C)(CCl)[C@@H]1C[C@H]([C@@H](C)CNN)CN[C@@H]1C(N)=O:

conformer	shape	relative energy (kcal/mol)
1	C1-O2-C3-Si4 177°; O2-C3-Si4-C5 -73°; C3-Si4-C6-Cl7 157°; C3-Si4-C8-C9 156°; C9-C10-C11-C12 59°; Si4 on C8 equatorial; C11 on C10 equatorial; C19 on C18 axial	0.00
2	C1-O2-C3-Si4 -97°; O2-C3-Si4-C5 67°; C3-Si4-C6-Cl7 178°; C3-Si4-C8-C9 27°; C9-C10-C11-C12 169°; Si4 on C8 equatorial; C11 on C10 equatorial; C19 on C18 axial	2.98
3	C1-O2-C3-Si4 180°; O2-C3-Si4-C5 -65°; C3-Si4-C6-Cl7 -64°; C3-Si4-C8-C9 -87°; C9-C10-C11-C12 164°; Si4 on C8 equatorial; C11 on C10 equatorial; C19 on C18 axial	3.34
4	C1-O2-C3-Si4 178°; O2-C3-Si4-C5 60°; C3-Si4-C6-Cl7 -65°; C3-Si4-C8-C9 23°; C9-C10-C11-C12 164°; Si4 on C8 equatorial; C11 on C10 equatorial; C19 on C18 axial	5.21
5	C1-O2-C3-Si4 104°; O2-C3-Si4-C5 -43°; C3-Si4-C6-Cl7 57°; C3-Si4-C8-C9 -28°; C9-C10-C11-C12 54°	7.31